Calculated geometry (gas phase, Å, at the energy minimum)

15
C5H7NO2
H -1.5055 2.0766 1.0790
H 1.3993 -3.8165 0.3147
C -1.1204 0.2311 0.7553
C -0.4908 1.1877 -1.3446
H 0.2865 1.2589 -2.1186
C 1.1849 -0.1210 -0.1453
H 1.7708 0.1849 -1.0118
C 1.2751 -1.5730 0.0218
O -1.0968 1.3657 1.5822
H -2.1085 0.0761 0.3273
H -0.8402 -0.6217 1.3664
H 1.6152 0.3712 0.7297
C 1.3409 -2.7647 0.1816
O -1.5301 1.8169 -1.3959
N -0.1804 0.3277 -0.3417

Structure: C#CCN(C=O)CO

22
C7H12N2O
H -1.8207 -0.2393 2.8914
C -0.1954 -0.6264 -0.0657
H -2.0636 -0.0489 -0.9426
N 0.4211 0.3117 -0.9870
H 1.4534 1.9184 -2.6651
C -1.6450 -0.9316 -0.4534
C -0.3190 -0.1316 1.3579
H 1.6488 0.2551 1.5517
H -2.4457 -2.2241 1.1127
H 0.4308 -1.5216 -0.0767
C -1.5213 -0.4285 1.8703
O 2.5409 -0.1715 -0.3759
H -0.1735 0.9614 -1.4698
H -1.7240 -1.7662 -1.1468
H 0.7405 0.5777 2.9315
C 1.7620 0.4827 -1.0570
H 3.0316 1.1035 -2.6368
H -3.4072 -0.7846 0.8370
C -2.3837 -1.1586 0.8758
H 2.6732 2.3542 -1.4537
C 2.2434 1.5334 -2.0245
N 0.7533 0.5347 1.9266

Structure: CC(=O)N[C@@H]1CCC=C1N

15
C4H5ClF4O
H -0.8753 -0.7159 1.6440
C -1.1005 -0.0020 0.8513
H 0.6631 1.1676 1.2129
C 0.1714 0.6600 0.3852
O 1.0270 -0.3900 -0.1042
H -0.0206 1.3684 -0.4183
H -1.1999 -1.5157 -0.7115
Cl -2.3593 0.3310 -1.5351
H -1.7749 0.7547 1.2502
F 2.9466 0.6007 0.4231
F 2.8898 -1.0420 -0.9703
C -1.8177 -0.7583 -0.2407
C 2.2268 0.0142 -0.5402
F 2.1384 0.8952 -1.5409
F -2.9149 -1.3680 0.2945

Structure: F[C@@H](Cl)CCOC(F)(F)F

27
C10H16Si
C -0.0423 0.0200 3.0436
H 0.5658 -1.2568 1.4449
H 2.8447 0.4767 0.8751
H 1.8443 2.3119 2.0574
C -0.1734 -0.4661 1.6044
H -0.2207 -0.9182 -4.5573
C -0.9148 0.4690 -3.0710
C -0.8316 0.8700 -1.7423
H -2.3244 -0.2904 1.5493
H 1.2831 -2.1004 -2.9843
H -1.5751 0.9917 -3.7490
C -1.5624 -1.0540 1.3783
H -1.4291 1.7035 -1.3952
C 0.0088 0.2130 -0.8425
C 0.1078 0.6658 0.5945
C 0.7715 -0.8592 -1.3145
H -0.6517 1.4414 0.7523
H -1.6810 -1.4260 0.3619
H 2.0319 2.3978 -0.3304
H -0.7258 0.8515 3.2281
H 0.9665 0.3599 3.2761
Si 1.7845 1.5068 0.8196
C -0.1565 -0.6034 -3.5257
C 0.6869 -1.2665 -2.6409
H 1.4381 -1.3824 -0.6413
H -0.2931 -0.7795 3.7405
H -1.7520 -1.8763 2.0685

Structure: CC(C)[C@@H]([SiH3])c1ccccc1